Bonds broken and formed, calculated (gas phase, 298.15 K, bond dissociation enthalpies in kcal/mol, machine-learned potential, ±0.5 kcal/mol):

CC(O)C(O)CCl + chloromethane (CCl) → CC(O)C(C)O + dichloromethane (ClCCl)
Broken: C-C in CC(O)C(O)CCl 87.4, C-Cl in chloromethane (CCl) 83.6
Formed: C-C in CC(O)C(C)O 88.1, C-Cl in dichloromethane (ClCCl) 78.8
ΔH = 171.0 - 166.9 = 4.1 kcal/mol